Calculated isomers (isolated molecules, 298.15 K)

**C11H15N5O4S2 (±4 kJ/mol)**

isomer: ΔH relative to the lowest isomer listed (kJ/mol)
CON(C)c1ncc(SC)c(S(=O)(=O)Nc2cocc2N)n1: 0
CO[C@H]1[C@@]2(N[C@H](O)c3cccnn3)N[C@H]2S[C@@]1(SC)[N+](=O)[O-]: 211

**C7H12O4 (±2 kJ/mol)**

COC(=O)CCC(=O)CCO: 0
CC[C@H](O)C(=O)OCC(C)=O: 4
CCCOC(=O)[C@H](O)C(C)=O: 7
O=C(CCO)CC(=O)CCO: 54
COCC(=O)CCC(=O)OC: 62
COCC(=O)CC(=O)CCO: 102
CO[C@H](O)C(=O)OCC1CC1: 131
COCOC(=O)[C@H](O)C1CC1: 134

**C13H13NO4 (±1.2 kJ/mol)**

O=C(O)C[C@H]1C[C@@H]1/C=C/c1ccc([N+](=O)[O-])cc1: 0
O=C(O)C[C@H]1C[C@@H]1/C=C\c1ccc([N+](=O)[O-])cc1: 1
O=C(O)C[C@H]1C[C@H]1/C=C/c1ccc([N+](=O)[O-])cc1: 2
O=C(O)C[C@H]1C[C@H]1/C=C\c1ccc([N+](=O)[O-])cc1: 3

**C6H12O3Si (±1.9 kJ/mol)**

CC(=O)CCC(=O)[C@H](O)[SiH3]: 0
CC(=O)O[C@H](C[SiH3])[C@@H]1CO1: 74

**C12H16 (±0.9 kJ/mol)**

C#CC[C@@H]1C=C[C@H](C(C)C)C=C1: 0
C#CC[C@@H]1C=C[C@@H](C(C)C)C=C1: 1

**C7H15NO2 (±1.9 kJ/mol)**

CC(C)(C)CC(=O)OCN: 0
CC(C)CC(=O)NCCO: 9
CC[C@H](CCN)OC(C)=O: 13
CCC[C@H](N)COC(C)=O: 20
CC(C)CC(=O)OCCN: 24
CCCN(C)C(=O)CCO: 41
COCCCCCC(N)=O: 48
CC(=O)OCCCN(C)C: 72
COCOC(=N)CC(C)C: 118
C=CCCC(O)(O)N(C)C: 126
CO[C@H]1CC[C@H](N(C)C)O1: 138
C[C@H](CN)CO[C@@H]1C[C@@H]1O: 206

**C5H9FO2 (±1.5 kJ/mol)**

C[C@H](CCF)C(=O)O: 0
CC(=O)OC[C@H](C)F: 22
CCCC(=O)OCF: 30
CC(=O)OCCCF: 36
COC(=O)CCCF: 45
CC(=O)C[C@H](O)CF: 71
CC(=O)CCOCF: 94
CO[C@]1(F)CCOC1: 128
OC(O)(CF)C1CC1: 134
OC[C@H](O)/C=C/CF: 154
OCC[C@H](F)[C@H]1CO1: 199
OC[C@H](CF)[C@H]1CO1: 206

**C5H8F3NO (±0.8 kJ/mol)**

COC/C=N/CC(F)(F)F: 0
COC/C=N\CC(F)(F)F: 15